Conformers (calculated, gas phase, atoms numbered as in the SMILES, hydrogens last, ±0.1 kcal/mol)

CN(C)[C@]12CNC[C@H](C#N)[C@@]1(Nc1ccccn1)N[C@H](Cl)[C@H]2C=O:

conformer: shape | energy above the lowest (kcal/mol)
1: C1-N2-C4-C5 -71°; C8-C11-N12-C13 67°; C11-N12-C13-C14 175°; C20-C22-C23-O24 -3°; hydrogen bond N12-H···N2 2.10 Å; hydrogen bond N19-H···N18 2.25 Å | 0.00
2: C1-N2-C4-C5 -67°; C8-C11-N12-C13 67°; C11-N12-C13-C14 174°; C20-C22-C23-O24 -142°; hydrogen bond N12-H···N2 2.10 Å; hydrogen bond N19-H···N18 2.23 Å | 0.86
3: C1-N2-C4-C5 -64°; C8-C11-N12-C13 73°; C11-N12-C13-C14 167°; C20-C22-C23-O24 -139°; hydrogen bond N12-H···N2 2.13 Å; hydrogen bond N19-H···N18 2.19 Å | 4.27
4: C1-N2-C4-C5 -177°; C8-C11-N12-C13 91°; C11-N12-C13-C14 164°; C20-C22-C23-O24 18°; hydrogen bond N12-H···N2 2.03 Å; hydrogen bond N19-H···N18 2.26 Å | 9.35

CN(C)[C@]12CNC[C@H](C#N)[C@@]1(Nc1ccccn1)N[C@@H](Cl)[C@H]2C=O:

1: C1-N2-C4-C5 -82°; C8-C11-N12-C13 56°; C11-N12-C13-C14 -167°; C20-C22-C23-O24 -99°; N2 on C4 axial; C22 on C4 equatorial; C9 on C8 axial; N12 on C11 equatorial; N19 on C11 axial; hydrogen bond N12-H···N2 2.08 Å; hydrogen bond N19-H···N18 2.21 Å | 0.00
2: C1-N2-C4-C5 -83°; C8-C11-N12-C13 56°; C11-N12-C13-C14 -167°; C20-C22-C23-O24 129°; N2 on C4 axial; C22 on C4 equatorial; C9 on C8 axial; N12 on C11 equatorial; N19 on C11 axial; hydrogen bond N12-H···N2 2.06 Å; hydrogen bond N19-H···N18 2.21 Å | 0.04
3: C1-N2-C4-C5 -176°; C8-C11-N12-C13 89°; C11-N12-C13-C14 173°; C20-C22-C23-O24 -154°; N2 on C4 equatorial; C22 on C4 axial; C9 on C8 equatorial; N12 on C11 axial; N19 on C11 equatorial; hydrogen bond N12-H···N2 2.06 Å; hydrogen bond N19-H···N18 2.15 Å | 2.82

CN(C)[C@]12CNC[C@H](P(C)C)[C@@]1(OCN)CNCN2:

1: C1-N2-C4-C5 47°; C7-C8-P9-C10 137°; C8-C12-O13-C14 99°; C12-O13-C14-N15 84°; O13-C14-N15-H40 78°; N2 on C4 equatorial; N19 on C4 axial; P9 on C8 equatorial; O13 on C12 axial; C16 on C12 equatorial; N2 on C4 axial; C5 on C4 equatorial; C8 on C12 axial; O13 on C12 equatorial | 0.00
2: C1-N2-C4-C5 -45°; C7-C8-P9-C10 73°; C8-C12-O13-C14 173°; C12-O13-C14-N15 -146°; O13-C14-N15-H40 -62°; hydrogen bond N19-H···N6 2.29 Å | 0.62
3: C1-N2-C4-C5 -159°; C7-C8-P9-C10 123°; C8-C12-O13-C14 151°; C12-O13-C14-N15 -93°; O13-C14-N15-H40 -51°; N2 on C4 equatorial; N19 on C4 axial; P9 on C8 equatorial; O13 on C12 axial; C16 on C12 equatorial; N2 on C4 axial; C5 on C4 equatorial; C8 on C12 axial; O13 on C12 equatorial | 1.68
4: C1-N2-C4-C5 -156°; C7-C8-P9-C10 73°; C8-C12-O13-C14 154°; C12-O13-C14-N15 -82°; O13-C14-N15-H40 175°; N2 on C4 equatorial; N19 on C4 axial; P9 on C8 equatorial; O13 on C12 axial; C16 on C12 equatorial; N2 on C4 axial; C5 on C4 equatorial; C8 on C12 axial; O13 on C12 equatorial | 4.43
5: C1-N2-C4-C5 -56°; C7-C8-P9-C10 88°; C8-C12-O13-C14 70°; C12-O13-C14-N15 153°; O13-C14-N15-H40 156°; hydrogen bond N17-H···N2 2.22 Å | 5.56

CN(C)[C@]12CNC[C@@H](P(C)C)[C@]1(OCN)CNCN2:

1: C1-N2-C4-C5 83°; C7-C8-P9-C10 23°; C8-C12-O13-C14 -149°; C12-O13-C14-N15 176°; O13-C14-N15-H40 60°; N2 on C4 axial; N19 on C4 equatorial; P9 on C8 equatorial; O13 on C12 axial; C16 on C12 equatorial; N2 on C4 axial; C5 on C4 equatorial; C8 on C12 equatorial; O13 on C12 axial | 0.00
2: C1-N2-C4-C5 83°; C7-C8-P9-C10 -157°; C8-C12-O13-C14 -151°; C12-O13-C14-N15 177°; O13-C14-N15-H40 61°; N2 on C4 axial; N19 on C4 equatorial; P9 on C8 equatorial; O13 on C12 axial; C16 on C12 equatorial; N2 on C4 axial; C5 on C4 equatorial; C8 on C12 equatorial; O13 on C12 axial | 4.90
3: C1-N2-C4-C5 -75°; C7-C8-P9-C10 21°; C8-C12-O13-C14 -73°; C12-O13-C14-N15 -111°; O13-C14-N15-H40 -141° | 5.03
4: C1-N2-C4-C5 -152°; C7-C8-P9-C10 24°; C8-C12-O13-C14 -87°; C12-O13-C14-N15 165°; O13-C14-N15-H40 165° | 6.55
5: C1-N2-C4-C5 18°; C7-C8-P9-C10 -53°; C8-C12-O13-C14 -63°; C12-O13-C14-N15 -165°; O13-C14-N15-H40 -61° | 6.96

CN(C)[C@]12CNC[C@@H](P(C)C)[C@@]1(OCN)CNCN2:

1: C1-N2-C4-C5 164°; C7-C8-P9-C10 -37°; C8-C12-O13-C14 85°; C12-O13-C14-N15 98°; O13-C14-N15-H40 -160°; N2 on C4 axial; N19 on C4 equatorial; P9 on C8 equatorial; O13 on C12 equatorial; C16 on C12 axial; N2 on C4 equatorial; C5 on C4 axial; C8 on C12 equatorial; O13 on C12 axial; hydrogen bond N17-H···N15 2.10 Å | 0.00
2: C1-N2-C4-C5 -74°; C7-C8-P9-C10 26°; C8-C12-O13-C14 41°; C12-O13-C14-N15 75°; O13-C14-N15-H40 -107°; N2 on C4 axial; N19 on C4 equatorial; P9 on C8 equatorial; O13 on C12 equatorial; C16 on C12 axial; N2 on C4 equatorial; C5 on C4 axial; C8 on C12 equatorial; O13 on C12 axial | 0.33
3: C1-N2-C4-C5 -46°; C7-C8-P9-C10 30°; C8-C12-O13-C14 93°; C12-O13-C14-N15 -164°; O13-C14-N15-H40 64°; N2 on C4 axial; N19 on C4 equatorial; P9 on C8 equatorial; O13 on C12 equatorial; C16 on C12 axial; N2 on C4 equatorial; C5 on C4 axial; C8 on C12 equatorial; O13 on C12 axial | 0.75
4: C1-N2-C4-C5 45°; C7-C8-P9-C10 -65°; C8-C12-O13-C14 -64°; C12-O13-C14-N15 -110°; O13-C14-N15-H40 59°; N2 on C4 axial; N19 on C4 equatorial; P9 on C8 equatorial; O13 on C12 equatorial; C16 on C12 axial; N2 on C4 equatorial; C5 on C4 axial; C8 on C12 equatorial; O13 on C12 axial; hydrogen bond N15-H···N2 2.26 Å | 3.72

CN(C)[C@]12NC[C@H]1[C@H](CO)[C@@](Cl)(OCCO)C[C@@H]2O:

1: C1-N2-C4-N5 64°; C7-C8-C9-O10 163°; C8-C9-O10-H33 54°; C8-C11-O13-C14 176°; C11-O13-C14-C15 175°; hydrogen bond O10-H···O13 2.02 Å; hydrogen bond O19-H···N2 1.98 Å | 0.00
2: C1-N2-C4-N5 65°; C7-C8-C9-O10 55°; C8-C9-O10-H33 180°; C8-C11-O13-C14 173°; C11-O13-C14-C15 161°; hydrogen bond O19-H···N2 1.98 Å | 1.30
3: C1-N2-C4-N5 -72°; C7-C8-C9-O10 -51°; C8-C9-O10-H33 -62°; C8-C11-O13-C14 159°; C11-O13-C14-C15 72° | 4.33
4: C1-N2-C4-N5 -32°; C7-C8-C9-O10 148°; C8-C9-O10-H33 68°; C8-C11-O13-C14 -55°; C11-O13-C14-C15 -169° | 4.70
5: C1-N2-C4-N5 -72°; C7-C8-C9-O10 64°; C8-C9-O10-H33 -73°; C8-C11-O13-C14 57°; C11-O13-C14-C15 167° | 5.25